## Calculated bonds broken and formed (isolated molecules, 298.15 K, bond dissociation enthalpies in kJ/mol, ±2 kJ/mol)

O=C1CCCN1[N+](=O)[O-] + S (hydrogen sulfide) -> O=C1CC(S)CN1[N+](=O)[O-] + [H][H] (hydrogen); broken C-H in O=C1CCCN1[N+](=O)[O-] 414, S-H in S (hydrogen sulfide) 380; formed C-S in O=C1CC(S)CN1[N+](=O)[O-] 301, H-H in [H][H] (hydrogen) 435; ΔH 794 - 736 = 58 kJ/mol

CC(C)c1ccc2cc[nH]c2c1 + O (water) -> CO (methanol) + CCc1ccc2cc[nH]c2c1; broken C-C in CC(C)c1ccc2cc[nH]c2c1 316, O-H in O (water) 496; formed C-O in CO (methanol) 384, C-H in CCc1ccc2cc[nH]c2c1 362; ΔH 812 - 746 = 66 kJ/mol

CSc1nccc(N(C)C)n1 + O (water) -> CO (methanol) + CN(C)c1ccnc(S)n1; broken C-S in CSc1nccc(N(C)C)n1 321, O-H in O (water) 496; formed C-O in CO (methanol) 384, S-H in CN(C)c1ccnc(S)n1 374; ΔH 817 - 758 = 59 kJ/mol